Effects of one substituent (computed, gas phase, 298.15 K, machine-learned potential, ±2 kJ/mol)

**Bond dissociation enthalpy**

substituent	molecule	product	bond dissociation enthalpy (kJ/mol)
tert-butyl	COC(=O)c1ccccc1C(C)(C)C	COC(=O)c1ccc[c]c1C(C)(C)C + [H]	461
dimethylamino	COC(=O)c1ccccc1N(C)C	COC(=O)c1ccc[c]c1N(C)C + [H]	468
methoxy	COC(=O)c1ccccc1OC	COC(=O)c1ccc[c]c1OC + [H]	469
vinyl	C=Cc1ccccc1C(=O)OC	C=Cc1[c]cccc1C(=O)OC + [H]	471
benzyl	COC(=O)c1ccccc1Cc1ccccc1	COC(=O)c1ccc[c]c1Cc1ccccc1 + [H]	472
H	COC(=O)c1ccccc1 (methoxycarbonylbenzene)	COC(=O)c1c[c]ccc1 + [H]	473
chloro	COC(=O)c1ccccc1Cl	COC(=O)c1ccc[c]c1Cl + [H]	479
cyano	COC(=O)c1ccccc1C#N	COC(=O)c1ccc[c]c1C#N + [H]	480
methylsulfonyl	COC(=O)c1ccccc1S(C)(=O)=O	COC(=O)c1ccc[c]c1S(C)(=O)=O + [H]	481
formyl	COC(=O)c1ccccc1C=O	COC(=O)c1ccc[c]c1C=O + [H]	482
hydroxy	COC(=O)c1ccccc1O	COC(=O)c1ccc[c]c1O + [H]	482
nitro	COC(=O)c1ccccc1[N+](=O)[O-]	COC(=O)c1ccc[c]c1[N+](=O)[O-] + [H]	484

substituent	molecule	product	bond dissociation enthalpy (kJ/mol)
phenyl	CSN1CCN(c2ccccc2)CC1	CSN1C[CH]N(c2ccccc2)CC1 + [H]	384
isopropyl	CSN1CCN(C(C)C)CC1	CSN1C[CH]N(C(C)C)CC1 + [H]	387
benzyl	CSN1CCN(Cc2ccccc2)CC1	CSN1C[CH]N(Cc2ccccc2)CC1 + [H]	387
hydroxymethyl	CSN1CCN(CO)CC1	CSN1C[CH]N(CO)CC1 + [H]	389
H	CSN1CCNCC1	CSN1C[CH]NCC1 + [H]	390
ethyl	CCN1CCN(SC)CC1	CCN1[CH]CN(SC)CC1 + [H]	391
cyclopropyl	CSN1CCN(C2CC2)CC1	CSN1C[CH]N(C2CC2)CC1 + [H]	393
mercapto	CSN1CCN(S)CC1	CSN1C[CH]N(S)CC1 + [H]	398
carboxy	CSN1CCN(C(=O)O)CC1	CSN1C[CH]N(C(=O)O)CC1 + [H]	399
methoxy	CON1CCN(SC)CC1	CON1[CH]CN(SC)CC1 + [H]	404
hydroxy	CSN1CCN(O)CC1	CSN1C[CH]N(O)CC1 + [H]	404
trifluoromethyl	CSN1CCN(C(F)(F)F)CC1	CSN1C[CH]N(C(F)(F)F)CC1 + [H]	408

**Proton affinity**

substituent	molecule	product	proton affinity (kJ/mol)
cyano	N#CCOC(=O)C(O)O	N#CCOC(=O)C(O)[OH2+]	753
trifluoromethyl	O=C(OCC(F)(F)F)C(O)O	O=C(OCC(F)(F)F)C(O)[OH2+]	761
fluoro	O=C(OCF)C(O)O	O=C(OCF)C(O)[OH2+]	765
bromo	O=C(OCBr)C(O)O	O=C(OCBr)C(O)[OH2+]	768
chloro	O=C(OCCl)C(O)O	O=C(OCCl)C(O)[OH2+]	771
H	COC(=O)C(O)O	COC(=O)C(O)[OH2+]	775
nitro	O=C(OC[N+](=O)[O-])C(O)O	O=C(OC[N+](=O)[O-])C(O)[OH2+]	780
hydroxy	O=C(OCO)C(O)O	O=C(OCO)C(O)[OH2+]	780
formyl	O=CCOC(=O)C(O)O	O=CCOC(=O)C(O)[OH2+]	818
benzyl	O=C(OCCc1ccccc1)C(O)O	O=C(OCCc1ccccc1)C(O)[OH2+]	822
carboxy	O=C(O)COC(=O)C(O)O	O=C(O)COC(=O)C(O)[OH2+]	824
acetyl	CC(=O)COC(=O)C(O)O	CC(=O)COC(=O)C(O)[OH2+]	839